Relaxed molecules, calculated positions (Å). Atoms in the order of the SMILES, hydrogens last

atom x y z
C1 2.722 -3.150 -0.029
C2 1.352 -3.000 -0.188
C3 0.720 -1.794 0.113
C4 1.482 -0.729 0.582
O5 0.977 0.496 0.919
C6 -0.432 0.658 0.913
C7 -1.008 0.776 -0.479
C8 -2.369 0.550 -0.672
C9 -2.929 0.687 -1.938
C10 -2.130 1.048 -3.017
C11 -0.772 1.277 -2.825
C12 -0.212 1.144 -1.559
C13 -0.685 1.912 1.709
C14 -0.945 1.837 3.141
O15 -2.013 2.041 2.205
C16 2.861 -0.868 0.740
C17 3.474 -2.073 0.435
H18 3.200 -4.089 -0.264
H19 0.756 -3.825 -0.557
H20 -0.344 -1.696 -0.043
H21 -0.908 -0.175 1.440
H22 -2.989 0.274 0.171
H23 -3.985 0.509 -2.079
H24 -2.562 1.149 -4.002
H25 -0.146 1.555 -3.662
H26 0.846 1.311 -1.409
H27 -0.262 2.818 1.292
H28 -0.724 2.689 3.771
H29 -0.944 0.868 3.624
H30 3.428 -0.024 1.107
H31 4.542 -2.173 0.566

Bonds of each atom but hydrogen, with their lengths:
C1: C2 1.387, C17 1.393, H18 1.080
C2: C1 1.387, C3 1.394, H19 1.083
C3: C2 1.394, C4 1.391, H20 1.080
C4: C3 1.391, O5 1.367, C16 1.395
O5: C4 1.367, C6 1.418
C6: O5 1.418, C7 1.511, C13 1.507, H21 1.095
C7: C6 1.511, C8 1.393, C12 1.391
C8: C7 1.393, C9 1.391, H22 1.082
C9: C8 1.391, C10 1.390, H23 1.080
C10: C9 1.390, C11 1.390, H24 1.080
C11: C10 1.390, C12 1.391, H25 1.082
C12: C7 1.391, C11 1.391, H26 1.082
C13: C6 1.507, C14 1.457, O15 1.423, H27 1.083
C14: C13 1.457, O15 1.435, H28 1.082, H29 1.083
O15: C13 1.423, C14 1.435
C16: C4 1.395, C17 1.386, H30 1.081
C17: C1 1.393, C16 1.386, H31 1.081

Aromatic bonds: C1:C2, C1:C17, C2:C3, C3:C4, C4:C16, C7:C8, C7:C12, C8:C9, C9:C10, C10:C11, C11:C12, C16:C17

SMILES: c1ccc(O[C@H](c2ccccc2)[C@@H]2CO2)cc1

atom x y z
C1 3.333 0.450 1.037
N2 2.497 -0.412 0.220
C3 1.615 0.071 -0.546
C4 0.719 -0.809 -1.376
C5 -0.644 -0.935 -0.736
C6 -0.789 -1.669 0.442
C7 -2.026 -1.764 1.066
C8 -3.134 -1.123 0.519
C9 -2.996 -0.390 -0.654
C10 -1.755 -0.294 -1.278
S11 1.327 1.876 -0.788
C12 0.278 2.082 0.667
O13 0.460 2.012 -1.984
H14 4.342 0.044 1.041
H15 2.966 0.417 2.064
H16 3.369 1.489 0.707
H17 0.619 -0.387 -2.374
H18 1.207 -1.780 -1.436
H19 0.077 -2.160 0.869
H20 -2.127 -2.338 1.977
H21 -4.097 -1.196 1.005
H22 -3.852 0.110 -1.084
H23 -1.638 0.301 -2.174
H24 -0.013 3.129 0.684
H25 -0.594 1.440 0.573
H26 0.855 1.833 1.557

Bonds of each atom but hydrogen, with their lengths:
C1: N2 1.452, H14 1.088, H15 1.091, H16 1.091
N2: C1 1.452, C3 1.264
C3: N2 1.264, C4 1.505, S11 1.844
C4: C3 1.505, C5 1.511, H17 1.088, H18 1.088
C5: C4 1.511, C6 1.396, C10 1.392
C6: C5 1.396, C7 1.389, H19 1.083
C7: C6 1.389, C8 1.392, H20 1.081
C8: C7 1.392, C9 1.390, H21 1.081
C9: C8 1.390, C10 1.392, H22 1.081
C10: C5 1.392, C9 1.392, H23 1.082
S11: C3 1.844, C12 1.806, O13 1.483
C12: S11 1.806, H24 1.087, H25 1.087, H26 1.090
O13: S11 1.483

Double bonds: N2=C3, S11=O13
Aromatic bonds: C5:C6, C5:C10, C6:C7, C7:C8, C8:C9, C9:C10

SMILES: C/N=C(/Cc1ccccc1)[S@](C)=O

atom x y z
N1 1.992 1.447 -0.225
C2 1.011 0.717 -1.028
C3 -0.362 1.103 -0.576
C4 -1.337 0.292 -0.158
C5 -1.268 -1.196 -0.058
O6 -1.453 -1.621 1.309
N7 -0.204 -1.572 1.966
O8 -0.313 -1.859 3.098
H9 2.928 1.267 -0.564
H10 1.959 1.122 0.733
H11 1.145 -0.367 -1.005
H12 1.137 1.033 -2.066
H13 -0.544 2.171 -0.569
H14 -2.274 0.729 0.166
H15 -0.329 -1.601 -0.426
H16 -2.087 -1.667 -0.597

Bonds of each atom but hydrogen, with their lengths:
N1: C2 1.463, H9 1.012, H10 1.012
C2: N1 1.463, C3 1.496, H11 1.092, H12 1.092
C3: C2 1.496, C4 1.335, H13 1.083
C4: C3 1.335, C5 1.493, H14 1.083
C5: C4 1.493, O6 1.443, H15 1.087, H16 1.088
O6: C5 1.443, N7 1.412
N7: O6 1.412, O8 1.173
O8: N7 1.173

Double bonds: C3=C4, N7=O8

SMILES: NC/C=C\CON=O

atom x y z
C1 1.580 2.825 0.428
C2 1.595 1.532 -0.342
O3 2.485 0.721 -0.215
C4 0.444 1.310 -1.304
C5 0.205 -0.162 -1.632
C6 -0.408 -0.907 -0.476
C7 0.385 -1.608 0.432
C8 -0.192 -2.266 1.514
C9 -1.568 -2.229 1.705
C10 -2.368 -1.532 0.806
C11 -1.788 -0.877 -0.276
H12 2.530 2.975 0.930
H13 0.779 2.782 1.168
H14 1.360 3.664 -0.233
H15 -0.459 1.772 -0.898
H16 0.695 1.870 -2.210
H17 1.156 -0.617 -1.906
H18 -0.456 -0.226 -2.496
H19 1.456 -1.628 0.290
H20 0.436 -2.808 2.207
H21 -2.016 -2.743 2.544
H22 -3.440 -1.502 0.942
H23 -2.416 -0.342 -0.979

Bonds of each atom but hydrogen, with their lengths:
C1: C2 1.505, H12 1.085, H13 1.091, H14 1.091
C2: C1 1.505, O3 1.211, C4 1.516
O3: C2 1.211
C4: C2 1.516, C5 1.527, H15 1.093, H16 1.094
C5: C4 1.527, C6 1.506, H17 1.089, H18 1.090
C6: C5 1.506, C7 1.395, C11 1.395
C7: C6 1.395, C8 1.392, H19 1.081
C8: C7 1.392, C9 1.390, H20 1.081
C9: C8 1.390, C10 1.391, H21 1.081
C10: C9 1.391, C11 1.391, H22 1.081
C11: C6 1.395, C10 1.391, H23 1.084

Double bond: C2=O3
Aromatic bonds: C6:C7, C6:C11, C7:C8, C8:C9, C9:C10, C10:C11

SMILES: CC(=O)CCc1ccccc1

atom x y z
C1 -1.733 1.548 0.086
O2 -0.535 0.878 -0.241
C3 -0.757 -0.254 -1.050
C4 0.534 -1.016 -1.146
N5 1.799 -0.295 -1.152
C6 1.426 -1.120 0.038
Si7 1.027 -0.355 1.699
H8 -2.408 0.887 0.637
H9 -1.469 2.396 0.711
H10 -2.238 1.904 -0.814
H11 -1.099 0.057 -2.045
H12 -1.532 -0.891 -0.607
H13 0.500 -1.854 -1.831
H14 1.606 0.677 -0.928
H15 2.023 -2.025 0.089
H16 1.373 1.078 1.748
H17 -0.380 -0.558 2.104
H18 1.865 -1.057 2.698

Bonds of each atom but hydrogen, with their lengths:
C1: O2 1.411, H8 1.094, H9 1.086, H10 1.092
O2: C1 1.411, C3 1.409
C3: O2 1.409, C4 1.502, H11 1.097, H12 1.097
C4: C3 1.502, N5 1.456, C6 1.486, H13 1.083
N5: C4 1.456, C6 1.495, H14 1.016
C6: C4 1.486, N5 1.495, Si7 1.872, H15 1.085
Si7: C6 1.872, H16 1.475, H17 1.478, H18 1.481

SMILES: COC[C@H]1N[C@H]1[SiH3]

atom x y z
C1 0.631 0.020 -1.348
C2 -0.199 0.321 -0.100
C3 0.650 0.084 1.124
O4 0.810 -0.984 1.651
O5 1.263 1.209 1.534
C6 -1.416 -0.570 -0.027
F7 -2.160 -0.416 -1.154
F8 -2.197 -0.193 1.018
H9 1.512 0.657 -1.377
H10 0.957 -1.019 -1.347
H11 0.040 0.202 -2.241
H12 -0.539 1.356 -0.110
H13 1.818 0.960 2.285
H14 -1.174 -1.624 0.090

Bonds of each atom but hydrogen, with their lengths:
C1: C2 1.529, H9 1.088, H10 1.089, H11 1.086
C2: C1 1.529, C3 1.508, C6 1.510, H12 1.089
C3: C2 1.508, O4 1.202, O5 1.345
O4: C3 1.202
O5: C3 1.345, H13 0.966
C6: C2 1.510, F7 1.359, F8 1.358, H14 1.088
F7: C6 1.359
F8: C6 1.358

Double bond: C3=O4

SMILES: C[C@H](C(=O)O)C(F)F